Computed reaction thermochemistry (gas phase, 298.15 K, ±1.8 kJ/mol)

reaction	type	reaction enthalpy (kJ/mol)
C=CB(O)O + C=CC=C (1,3-butadiene) -> OB(O)C1CC=CCC1	Diels-Alder reaction with 1,3-butadiene	-155
C=CB(O)O + [H][H] (hydrogen) -> CCB(O)O	hydrogenation of the C=C bond	-122
C=CB(O)O + Cl (hydrogen chloride) -> CC(Cl)B(O)O	addition of hydrogen chloride to the C=C bond	-68
C=CB(O)O + Cl (hydrogen chloride) -> OB(O)CCCl	addition of hydrogen chloride to the C=C bond	-65
C=CB(O)O + Br (hydrogen bromide) -> CC(Br)B(O)O	addition of hydrogen bromide to the C=C bond	-77
C=CB(O)O + O (water) -> CC(O)B(O)O	addition of water to the C=C bond	-42
C=CB(O)O + BrBr (bromine) -> OB(O)C(Br)CBr	addition of bromine to the C=C bond	-118
C=CB(O)O + Br (hydrogen bromide) -> OB(O)CCBr	addition of hydrogen bromide to the C=C bond	-73